Conformers, computed (isolated molecules, atoms numbered as in the SMILES, hydrogens last, ±0.4 kJ/mol)

**C1COC[C@@H]2[C@@H](C1)CC[C@H]1NCNC[C@H]21**

{"conformer": "1", "shape": "differs in other angles", "relative_energy_kj_per_mol": 0.00}
{"conformer": "2", "shape": "differs in other angles", "relative_energy_kj_per_mol": 10.86}
{"conformer": "3", "shape": "differs in other angles", "relative_energy_kj_per_mol": 20.56}
{"conformer": "4", "shape": "differs in other angles", "relative_energy_kj_per_mol": 27.10}

**COc1ccc(C(O)(O)CF)cc1**

{"conformer": "1", "shape": "C1-O2-C3-C4 180°; C5-C6-C7-O8 35°; C6-C7-O8-H19 64°; C6-C7-O9-H20 170°; C6-C7-C10-F11 -170°", "relative_energy_kj_per_mol": 0.00}
{"conformer": "2", "shape": "C1-O2-C3-C4 178°; C5-C6-C7-O8 26°; C6-C7-O8-H19 -170°; C6-C7-O9-H20 -64°; C6-C7-C10-F11 170°", "relative_energy_kj_per_mol": 0.09}
{"conformer": "3", "shape": "C1-O2-C3-C4 178°; C5-C6-C7-O8 -155°; C6-C7-O8-H19 -167°; C6-C7-O9-H20 166°; C6-C7-C10-F11 -180°", "relative_energy_kj_per_mol": 5.82}
{"conformer": "4", "shape": "C1-O2-C3-C4 -2°; C5-C6-C7-O8 -165°; C6-C7-O8-H19 168°; C6-C7-O9-H20 -44°; C6-C7-C10-F11 -59°", "relative_energy_kj_per_mol": 8.56}
{"conformer": "5", "shape": "C1-O2-C3-C4 1°; C5-C6-C7-O8 35°; C6-C7-O8-H19 53°; C6-C7-O9-H20 177°; C6-C7-C10-F11 -61°", "relative_energy_kj_per_mol": 8.91}

**C#C[C@@H]1CCCC[C@@H]1N(C)C**

{"conformer": "1", "shape": "C7-C8-N9-C10 62°; C2 on C3 axial; N9 on C8 equatorial", "relative_energy_kj_per_mol": 0.00}
{"conformer": "2", "shape": "C7-C8-N9-C10 84°; C2 on C3 axial; N9 on C8 equatorial", "relative_energy_kj_per_mol": 2.53}
{"conformer": "3", "shape": "C7-C8-N9-C10 -178°; C2 on C3 equatorial; N9 on C8 axial", "relative_energy_kj_per_mol": 8.99}
{"conformer": "4", "shape": "C7-C8-N9-C10 79°; C2 on C3 equatorial; N9 on C8 axial", "relative_energy_kj_per_mol": 22.57}
{"conformer": "5", "shape": "C7-C8-N9-C10 59°", "relative_energy_kj_per_mol": 24.04}